Bond dissociation enthalpy by substituent, computed (isolated molecules, 298.15 K, machine-learned potential, ±0.02 eV)

| substituent | molecule | product | bond dissociation enthalpy (eV) |
| --- | --- | --- | --- |
| acetamido | CC(=O)Nc1ccc(S(C)(=O)=O)o1 | CC(=O)Nc1c[c]c(S(C)(=O)=O)o1 + [H] | 5.265 |
| methyl | Cc1ccc(S(C)(=O)=O)o1 | Cc1c[c]c(S(C)(=O)=O)o1 + [H] | 5.270 |
| mercapto | CS(=O)(=O)c1ccc(S)o1 | CS(=O)(=O)c1[c]cc(S)o1 + [H] | 5.274 |
| hydroxymethyl | CS(=O)(=O)c1ccc(CO)o1 | CS(=O)(=O)c1[c]cc(CO)o1 + [H] | 5.274 |
| 2-hydroxyethyl | CS(=O)(=O)c1ccc(CCO)o1 | CS(=O)(=O)c1[c]cc(CCO)o1 + [H] | 5.275 |
| cyanomethyl | CS(=O)(=O)c1ccc(CC#N)o1 | CS(=O)(=O)c1[c]cc(CC#N)o1 + [H] | 5.288 |
| sulfooxy | CS(=O)(=O)c1ccc(OS(=O)(=O)O)o1 | CS(=O)(=O)c1[c]cc(OS(=O)(=O)O)o1 + [H] | 5.290 |
| peroxycarboxy | CS(=O)(=O)c1ccc(C(=O)OO)o1 | CS(=O)(=O)c1[c]cc(C(=O)OO)o1 + [H] | 5.308 |